Acidities of C=C(C)C1=CC(CCO)C1, computed (isolated molecules, 298.15 K, from a machine-learned potential, ±0.02 eV):

ion formed,atom,deprotonation enthalpy (eV)
C=C(C)C1=CC(CC[O-])C1,O,16.150